Acidities of NNc1snnc1CCl (calculated, gas phase, 298.15 K, from a machine-learned potential, ±0.02 eV)

ion formed: atom | deprotonation enthalpy (eV)
N[N-]c1snnc1CCl: N | 14.498
[NH-]Nc1snnc1CCl: N | 15.497